Calculated electron affinities of radicals (gas phase, 298.15 K, ±1.9 kJ/mol):

radical: anion, electron affinity (kJ/mol)
O=C1[CH]CCCN1: O=C1[CH-]CCCN1, 128.9
C=CS[C](C=C)C(N)=O: C=CS[C-](C=C)C(N)=O, 200.8
[N-]=[N+]=NC(=O)CC[O]: [N-]=[N+]=NC(=O)CC[O-], 223.9
O=C1CCCC[N]1: O=C1CCCC[N-]1, 228.2
[N-]=[N+]=NC(=O)[CH]CO: [N-]=[N+]=NC(=O)[CH-]CO, 246.0
COc1cccc([S])n1: COc1cccc([S-])n1, 248.7
C=CSC(C=C)C([NH])=O: C=CSC(C=C)C([NH-])=O, 315.5
[C]#Cc1cocc1Cl: [C-]#Cc1cocc1Cl, 315.7